# Electron affinities of radicals (computed, gas phase, 298.15 K, from a machine-learned potential, ±3 kJ/mol)

radical,anion,electron affinity (kJ/mol)
CC1C[C](C=O)CCC1OC(=O)c1ncccn1,CC1C[C-](C=O)CCC1OC(=O)c1ncccn1,173
CC(=O)O[C]1CC(Cc2ccccc2)OC1=O,CC(=O)O[C-]1CC(Cc2ccccc2)OC1=O,183
CC[N]c1cccc(F)c1,CC[N-]c1cccc(F)c1,183
CC(C)(C)CS[CH]C=O,CC(C)(C)CS[CH-]C=O,185
[CH2]C(=O)OC1CC(Cc2ccccc2)OC1=O,[CH2-]C(=O)OC1CC(Cc2ccccc2)OC1=O,208
O=C([CH]Br)Nc1cccc(-c2ccccc2)c1,O=C([CH-]Br)Nc1cccc(-c2ccccc2)c1,216
[O]CCOC(=S)Cc1ccc(F)cc1,[O-]CCOC(=S)Cc1ccc(F)cc1,253
O=C(CBr)[N]c1cccc(-c2ccccc2)c1,O=C(CBr)[N-]c1cccc(-c2ccccc2)c1,296